**Computed conformers (isolated molecules, atoms numbered as in the SMILES, hydrogens last, ±0.4 kJ/mol)**

C#C[C@@H](CO)c1ccnc(C#N)c1N:

conformer	shape	energy above the lowest (kJ/mol)
1	C2-C3-C4-O5 -172°; C3-C4-O5-H19 -173°; C2-C3-C6-C7 -28°; C10-C13-N14-H22 -8°; hydrogen bond N14-H···O5 2.05 Å	0.0
2	C2-C3-C4-O5 -173°; C3-C4-O5-H19 -73°; C2-C3-C6-C7 131°; C10-C13-N14-H22 -150°	1.9
3	C2-C3-C4-O5 -58°; C3-C4-O5-H19 64°; C2-C3-C6-C7 131°; C10-C13-N14-H22 -14°	2.7
4	C2-C3-C4-O5 57°; C3-C4-O5-H19 -59°; C2-C3-C6-C7 -115°; C10-C13-N14-H22 145°	3.2
5	C2-C3-C4-O5 -169°; C3-C4-O5-H19 -165°; C2-C3-C6-C7 130°; C10-C13-N14-H22 -14°	5.9

C#C[C@@](COC(C)=O)(C(N)=O)[C@@H]1C[C@@]1(CC(=O)N1C[C@H]1S)NO:

conformer	shape	energy above the lowest (kJ/mol)
1	C2-C3-C4-O5 58°; C3-C4-O5-C6 -105°; C4-O5-C6-C7 173°; C2-C3-C9-N10 154°; C3-C9-N10-H30 -178°; hydrogen bond N10-H···O23 2.16 Å; hydrogen bond O23-H···O17 1.80 Å	0.0
2	C2-C3-C4-O5 60°; C3-C4-O5-C6 172°; C4-O5-C6-C7 -178°; C2-C3-C9-N10 24°; C3-C9-N10-H30 -175°; hydrogen bond O23-H···O17 1.82 Å	2.2
3	C2-C3-C4-O5 -67°; C3-C4-O5-C6 -137°; C4-O5-C6-C7 179°; C2-C3-C9-N10 26°; C3-C9-N10-H30 -9°; hydrogen bond N22-H···O17 2.25 Å	2.7
4	C2-C3-C4-O5 -70°; C3-C4-O5-C6 -165°; C4-O5-C6-C7 175°; C2-C3-C9-N10 21°; C3-C9-N10-H30 -179°; hydrogen bond O23-H···O17 1.76 Å	7.0
5	C2-C3-C4-O5 -59°; C3-C4-O5-C6 -102°; C4-O5-C6-C7 176°; C2-C3-C9-N10 -7°; C3-C9-N10-H30 -178°; hydrogen bond O23-H···O17 1.98 Å	11.9

C#C[C@@](COC(C)=O)(C(N)=O)[C@@H]1C[C@]1(CC(=O)N1C[C@@H]1S)NO:

conformer	shape	energy above the lowest (kJ/mol)
1	C2-C3-C4-O5 -58°; C3-C4-O5-C6 175°; C4-O5-C6-C7 -180°; C2-C3-C9-N10 36°; C3-C9-N10-H30 -178°; hydrogen bond O23-H···O11 1.90 Å	0.0
2	C2-C3-C4-O5 171°; C3-C4-O5-C6 109°; C4-O5-C6-C7 178°; C2-C3-C9-N10 -113°; C3-C9-N10-H30 -34°; hydrogen bond N22-H···O11 2.20 Å; hydrogen bond O23-H···O17 1.86 Å	6.6
3	C2-C3-C4-O5 58°; C3-C4-O5-C6 177°; C4-O5-C6-C7 -178°; C2-C3-C9-N10 34°; C3-C9-N10-H30 -177°; hydrogen bond O23-H···O11 1.88 Å	8.5
4	C2-C3-C4-O5 179°; C3-C4-O5-C6 -177°; C4-O5-C6-C7 177°; C2-C3-C9-N10 101°; C3-C9-N10-H30 6°; hydrogen bond N10-H···O17 1.96 Å	16.6
5	C2-C3-C4-O5 60°; C3-C4-O5-C6 -179°; C4-O5-C6-C7 -178°; C2-C3-C9-N10 31°; C3-C9-N10-H30 -18°	19.8

C#C[C@@](COC(C)=O)(C(N)=O)[C@@H]1C[C@]1(CC(=O)N1C[C@H]1S)NO:

conformer	shape	energy above the lowest (kJ/mol)
1	C2-C3-C4-O5 41°; C3-C4-O5-C6 -96°; C4-O5-C6-C7 178°; C2-C3-C9-N10 18°; C3-C9-N10-H30 -14°; hydrogen bond O23-H···O8 1.98 Å	0.0
2	C2-C3-C4-O5 -58°; C3-C4-O5-C6 -163°; C4-O5-C6-C7 171°; C2-C3-C9-N10 22°; C3-C9-N10-H30 -11°; hydrogen bond O23-H···O11 1.87 Å	5.2
3	C2-C3-C4-O5 -64°; C3-C4-O5-C6 110°; C4-O5-C6-C7 -175°; C2-C3-C9-N10 -28°; C3-C9-N10-H30 179°	12.5
4	C2-C3-C4-O5 58°; C3-C4-O5-C6 -178°; C4-O5-C6-C7 180°; C2-C3-C9-N10 -21°; C3-C9-N10-H30 175°; hydrogen bond O23-H···O17 1.83 Å	18.0
5	C2-C3-C4-O5 60°; C3-C4-O5-C6 -168°; C4-O5-C6-C7 -178°; C2-C3-C9-N10 9°; C3-C9-N10-H30 -178°; hydrogen bond N22-H···O11 1.92 Å	20.4

C#C[C@@](COC(C)=O)(C(N)=O)[C@H]1C[C@@]1(CC(=O)N1C[C@@H]1S)NO:

conformer	shape	energy above the lowest (kJ/mol)
1	C2-C3-C4-O5 -179°; C3-C4-O5-C6 163°; C4-O5-C6-C7 -179°; C2-C3-C9-N10 87°; C3-C9-N10-H30 -8°	0.0
2	C2-C3-C4-O5 46°; C3-C4-O5-C6 100°; C4-O5-C6-C7 179°; C2-C3-C9-N10 -13°; C3-C9-N10-H30 -178°; hydrogen bond O23-H···O11 1.84 Å	4.5
3	C2-C3-C4-O5 -176°; C3-C4-O5-C6 -176°; C4-O5-C6-C7 -179°; C2-C3-C9-N10 -31°; C3-C9-N10-H30 15°; hydrogen bond N22-H···O17 2.29 Å	8.4
4	C2-C3-C4-O5 59°; C3-C4-O5-C6 -109°; C4-O5-C6-C7 176°; C2-C3-C9-N10 8°; C3-C9-N10-H30 13°	17.3
5	C2-C3-C4-O5 63°; C3-C4-O5-C6 118°; C4-O5-C6-C7 176°; C2-C3-C9-N10 -159°; C3-C9-N10-H30 22°; hydrogen bond N10-H···O8 2.12 Å; hydrogen bond O23-H···O11 1.89 Å	23.5

C#C[C@@](COC)(N(C)C)S(=O)(=O)c1nc(Cl)sc1N(C#N)CC:

conformer	shape	energy above the lowest (kJ/mol)
1	C2-C3-C4-O5 87°; C3-C4-O5-C6 -68°; C2-C3-N7-C8 44°; C2-C3-S10-O11 166°; C3-S10-C13-N14 80°	0.0
2	C2-C3-C4-O5 57°; C3-C4-O5-C6 90°; C2-C3-N7-C8 172°; C2-C3-S10-O11 -75°; C3-S10-C13-N14 72°	6.0
3	C2-C3-C4-O5 -42°; C3-C4-O5-C6 -176°; C2-C3-N7-C8 59°; C2-C3-S10-O11 -161°; C3-S10-C13-N14 73°	6.4
4	C2-C3-C4-O5 54°; C3-C4-O5-C6 180°; C2-C3-N7-C8 -96°; C2-C3-S10-O11 -53°; C3-S10-C13-N14 93°	9.7
5	C2-C3-C4-O5 86°; C3-C4-O5-C6 -70°; C2-C3-N7-C8 -169°; C2-C3-S10-O11 74°; C3-S10-C13-N14 82°	11.6